Distorted molecules: computed positions (Å) and forces (eV/Å, ±0.009); atoms in the order of the SMILES, hydrogens last

C=C[C@H](CC(C)=O)O/C=C/c1ccc(C#N)cc1:

Energy above the relaxed shape: 0.528 eV

C1: at (-2.561, -2.140, 3.139); force (0.106, -1.289, -0.001)
C2: at (-2.612, -0.964, 2.529); force (-0.099, 0.340, 0.432)
C3: at (-1.535, -0.499, 1.642); force (0.560, 0.473, -1.713)
C4: at (-0.612, 0.526, 2.295); force (0.539, 0.190, -0.468)
C5: at (0.516, -0.113, 3.097); force (-0.808, -2.825, -2.584)
C6: at (0.994, 0.608, 4.228); force (0.927, -1.376, 3.539)
O7: at (0.953, -1.218, 2.740); force (-0.428, 1.599, 0.629)
O8: at (-2.179, 0.145, 0.475); force (-0.088, -0.429, 0.957)
C9: at (-1.467, 0.313, -0.649); force (-0.002, 0.175, -0.194)
C10: at (-0.194, -0.066, -0.887); force (0.029, -0.193, 1.151)
C11: at (0.483, 0.198, -2.139); force (0.746, -0.773, 0.208)
C12: at (1.666, -0.532, -2.409); force (-0.569, -0.474, 1.549)
C13: at (2.344, -0.361, -3.565); force (1.632, 0.321, -1.465)
C14: at (1.907, 0.591, -4.520); force (0.216, -1.395, 0.321)
C15: at (2.593, 0.719, -5.766); force (1.057, 0.890, -1.082)
N16: at (3.209, 0.966, -6.733); force (-0.854, -0.541, 1.101)
C17: at (0.742, 1.282, -4.274); force (-0.186, 0.851, -0.829)
C18: at (0.060, 1.103, -3.083); force (-1.781, 1.459, -0.330)
H19: at (-1.767, -2.882, 2.891); force (-0.669, 0.764, 0.288)
H20: at (-3.336, -2.468, 3.841); force (0.394, 0.244, -0.274)
H21: at (-3.374, -0.227, 2.757); force (-0.120, -0.111, 0.005)
H22: at (-0.945, -1.346, 1.276); force (-0.109, 0.150, 0.138)
H23: at (-1.187, 1.207, 2.902); force (-0.200, 0.233, 0.315)
H24: at (-0.119, 1.157, 1.518); force (-0.315, -0.466, 0.355)
H25: at (1.884, 0.098, 4.678); force (-0.610, 0.543, -0.581)
H26: at (0.225, 0.580, 5.045); force (0.402, 0.251, -0.813)
H27: at (1.209, 1.599, 3.987); force (0.301, 1.757, -0.253)
H28: at (-2.088, 0.839, -1.392); force (0.485, -0.398, 0.366)
H29: at (0.405, -0.585, -0.096); force (-0.682, 0.450, -0.854)
H30: at (2.019, -1.250, -1.644); force (-0.217, 0.499, -0.619)
H31: at (3.295, -0.889, -3.766); force (-0.780, 0.226, 0.178)
H32: at (0.414, 1.986, -5.053); force (-0.077, -0.307, 0.625)
H33: at (-0.867, 1.728, -2.923); force (1.199, -0.841, -0.097)

CONC(=S)Nc1ccc(OC)cc1:

Energy above the relaxed shape: 0.301 eV

C1: at (1.910, 0.166, -4.364); force (-0.004, -0.212, -0.127)
O2: at (0.644, 0.627, -3.894); force (0.048, -1.097, 0.051)
N3: at (0.887, 1.706, -3.065); force (-0.901, 4.725, -3.017)
C4: at (0.363, 1.720, -1.809); force (-0.232, -0.902, 1.086)
S5: at (0.091, 3.144, -1.015); force (0.019, 0.006, -0.160)
N6: at (0.222, 0.463, -1.365); force (-0.287, -0.225, 0.648)
C7: at (-0.189, 0.012, -0.091); force (-0.033, -0.052, -0.070)
C8: at (-0.931, -1.171, -0.038); force (-0.007, -0.004, 0.016)
C9: at (-1.323, -1.703, 1.175); force (-0.004, -0.007, 0.008)
C10: at (-0.987, -1.052, 2.363); force (0.015, 0.014, -0.006)
O11: at (-1.425, -1.643, 3.507); force (-0.005, -0.007, -0.003)
C12: at (-1.103, -0.997, 4.722); force (0.008, -0.014, -0.006)
C13: at (-0.247, 0.125, 2.316); force (-0.019, -0.022, -0.009)
C14: at (0.157, 0.652, 1.090); force (0.006, -0.003, -0.005)
H15: at (1.697, -0.725, -4.948); force (0.023, -0.001, -0.027)
H16: at (2.564, -0.076, -3.527); force (-0.029, 0.000, -0.008)
H17: at (2.383, 0.920, -4.991); force (-0.017, 0.028, 0.011)
H18: at (0.487, 2.597, -3.598); force (1.420, -2.215, 1.570)
H19: at (0.268, -0.233, -2.094); force (-0.005, -0.051, 0.022)
H20: at (-1.206, -1.670, -0.958); force (0.002, -0.001, 0.002)
H21: at (-1.898, -2.616, 1.224); force (0.001, 0.005, 0.001)
H22: at (-0.022, -0.941, 4.865); force (0.001, 0.002, 0.002)
H23: at (-1.541, -1.602, 5.508); force (0.001, -0.003, 0.002)
H24: at (-1.525, 0.008, 4.757); force (-0.008, 0.023, 0.006)
H25: at (0.031, 0.645, 3.219); force (0.005, 0.008, 0.010)
H26: at (0.731, 1.563, 1.059); force (0.004, 0.005, 0.002)

CO[C@H]1C=C1[C@H]1CO1:

Energy above the relaxed shape: 5.697 eV

C1: at (0.070, -0.755, -2.501); force (-9.818, -10.736, 2.407)
O2: at (-0.439, -0.476, -1.199); force (-5.237, 0.525, -6.797)
C3: at (0.467, -0.610, -0.386); force (8.802, 0.152, 7.587)
C4: at (1.512, 0.611, -0.274); force (-0.744, -1.527, 2.450)
C5: at (0.681, 0.442, 0.785); force (2.100, -2.310, -5.729)
C6: at (0.034, 1.011, 1.844); force (-9.789, -10.497, -4.248)
C7: at (-1.491, 0.648, 1.852); force (2.881, 4.873, 6.180)
O8: at (-0.736, -0.047, 2.807); force (2.249, -1.046, -2.039)
H9: at (-0.825, -1.008, -3.143); force (1.112, 1.496, 0.346)
H10: at (0.809, -0.339, -2.835); force (7.726, 5.465, -3.223)
H11: at (0.446, -2.099, -2.576); force (-0.530, 3.572, 0.783)
H12: at (0.932, -1.694, -0.253); force (-1.042, 2.140, -0.042)
H13: at (2.478, 1.085, -0.496); force (-0.772, -0.141, -0.276)
H14: at (0.446, 1.627, 2.318); force (5.221, 9.480, 7.208)
H15: at (-1.942, 1.320, 2.621); force (-0.902, 0.428, -1.910)
H16: at (-2.066, 0.351, 1.083); force (-1.259, -1.875, -2.694)

CO/C(CC(F)F)=N/CCCl:

Energy above the relaxed shape: 0.275 eV

C1: at (-0.963, 1.595, -2.150); force (-0.734, -0.317, 2.443)
O2: at (-1.057, 0.211, -1.630); force (-0.018, 1.438, -0.592)
C3: at (-0.381, -0.010, -0.503); force (1.182, 0.335, 1.270)
C4: at (-0.530, -1.453, -0.113); force (0.413, 0.070, -0.423)
C5: at (0.315, -2.327, -1.002); force (1.470, 0.102, -0.079)
F6: at (0.104, -3.616, -0.702); force (-0.278, -0.498, 0.061)
F7: at (1.684, -2.120, -0.744); force (-1.183, 0.158, -0.127)
N8: at (0.322, 0.892, 0.080); force (-1.216, -0.138, -1.409)
C9: at (1.053, 0.644, 1.270); force (0.550, 0.397, 0.832)
C10: at (0.396, 1.338, 2.494); force (1.350, -0.630, -0.615)
Cl11: at (-1.097, 0.482, 2.839); force (-0.591, 0.066, 0.381)
H12: at (-1.378, 2.306, -1.352); force (0.650, -1.020, -1.236)
H13: at (-1.589, 1.569, -3.010); force (-0.226, 0.142, -0.654)
H14: at (0.072, 1.826, -2.333); force (0.204, 0.132, -0.200)
H15: at (-0.234, -1.644, 0.910); force (-0.153, -0.001, 0.126)
H16: at (-1.559, -1.729, -0.284); force (-0.297, -0.177, 0.143)
H17: at (0.192, -2.189, -2.078); force (-0.132, 0.100, 0.216)
H18: at (2.045, 1.100, 1.164); force (-0.130, -0.013, -0.083)
H19: at (1.236, -0.415, 1.472); force (-0.133, 0.026, 0.227)
H20: at (0.220, 2.393, 2.290); force (-0.262, -0.173, -0.022)
H21: at (1.081, 1.246, 3.352); force (-0.468, -0.001, -0.256)

C=C(C)[C@H](C(=O)OC)c1ccccc1:

Energy above the relaxed shape: 2.615 eV

C1: at (2.185, 0.911, 1.304); force (-2.928, -3.107, 13.332)
C2: at (1.465, 0.944, 0.355); force (-4.024, 1.051, -9.911)
C3: at (2.266, 1.321, -0.856); force (-0.337, 0.195, -1.594)
C4: at (-0.004, 0.697, 0.065); force (0.047, -0.085, 0.415)
C5: at (-0.821, 0.656, 1.340); force (-0.001, -0.079, 0.133)
O6: at (-0.894, -0.276, 2.098); force (0.009, 0.014, -0.074)
O7: at (-1.454, 1.822, 1.541); force (0.029, 0.033, -0.018)
C8: at (-2.217, 1.878, 2.752); force (-0.020, 0.011, -0.014)
C9: at (-0.206, -0.561, -0.755); force (0.096, 0.001, 0.036)
C10: at (0.301, -1.786, -0.320); force (0.004, 0.031, 0.008)
C11: at (0.111, -2.931, -1.082); force (0.000, -0.008, 0.003)
C12: at (-0.582, -2.867, -2.287); force (-0.018, 0.040, -0.014)
C13: at (-1.088, -1.649, -2.726); force (-0.002, -0.039, -0.005)
C14: at (-0.900, -0.503, -1.960); force (-0.011, 0.035, 0.000)
H15: at (3.069, 1.006, 1.703); force (4.865, 0.832, 0.622)
H16: at (1.437, 0.532, 2.432); force (2.126, 1.011, -2.728)
H17: at (1.893, 2.251, -1.289); force (0.039, 0.051, -0.099)
H18: at (3.317, 1.451, -0.606); force (-0.070, 0.000, -0.049)
H19: at (2.183, 0.552, -1.625); force (0.057, 0.023, -0.106)
H20: at (-0.369, 1.544, -0.518); force (0.100, 0.016, 0.021)
H21: at (-2.666, 2.864, 2.767); force (0.001, -0.009, 0.000)
H22: at (-1.569, 1.737, 3.612); force (0.019, -0.008, 0.011)
H23: at (-2.981, 1.105, 2.750); force (0.001, 0.004, 0.004)
H24: at (0.837, -1.834, 0.617); force (0.000, -0.005, 0.011)
H25: at (0.506, -3.876, -0.736); force (0.006, -0.008, 0.006)
H26: at (-0.725, -3.759, -2.880); force (0.002, 0.001, 0.001)
H27: at (-1.626, -1.590, -3.662); force (0.004, 0.005, 0.015)
H28: at (-1.295, 0.446, -2.302); force (0.006, -0.005, -0.004)

N#Cc1ccc(CO[P@](=O)(O)OP(=O)(O)O)cc1:

Energy above the relaxed shape: 1.424 eV

N1: at (0.928, 2.846, 4.450); force (0.006, 0.048, 0.041)
C2: at (0.789, 1.954, 3.725); force (-0.002, -0.059, -0.053)
C3: at (0.623, 0.845, 2.828); force (-0.003, 0.025, 0.028)
C4: at (1.743, 0.132, 2.395); force (0.013, -0.004, -0.006)
C5: at (1.577, -0.939, 1.531); force (0.017, 0.008, 0.022)
C6: at (0.305, -1.305, 1.096); force (-0.032, -0.001, -0.025)
C7: at (0.142, -2.432, 0.121); force (0.001, 0.004, 0.013)
O8: at (0.536, -2.026, -1.218); force (0.013, -0.058, -0.028)
P9: at (-0.390, -1.067, -2.016); force (0.071, 0.383, 0.379)
O10: at (-1.816, -1.111, -1.681); force (-0.015, -0.077, -0.066)
O11: at (0.037, -1.353, -3.484); force (-0.020, 0.130, -0.267)
O12: at (0.175, 0.411, -1.714); force (0.075, -0.438, 0.325)
P13: at (-0.614, 1.608, -2.443); force (0.025, 3.013, 18.246)
O14: at (-0.619, 1.406, -3.715); force (-0.171, -2.953, -19.321)
O15: at (-1.976, 1.680, -1.694); force (-0.148, -0.007, 0.271)
O16: at (0.100, 2.903, -1.948); force (0.132, 0.223, 0.276)
C17: at (-0.807, -0.588, 1.533); force (-0.002, -0.003, -0.001)
C18: at (-0.654, 0.486, 2.399); force (0.005, -0.034, -0.022)
H19: at (2.726, 0.420, 2.737); force (-0.001, 0.000, -0.001)
H20: at (2.441, -1.492, 1.189); force (0.002, -0.002, -0.004)
H21: at (0.804, -3.260, 0.353); force (0.003, -0.003, -0.004)
H22: at (-0.888, -2.781, 0.087); force (0.001, 0.003, 0.002)
H23: at (-0.154, -0.573, -4.041); force (0.058, -0.244, 0.086)
H24: at (-2.342, 0.780, -1.601); force (0.010, 0.057, 0.035)
H25: at (0.639, 3.300, -2.637); force (-0.029, -0.030, 0.073)
H26: at (-1.792, -0.864, 1.180); force (0.007, 0.005, 0.001)
H27: at (-1.512, 1.047, 2.740); force (-0.016, 0.013, 0.003)

COCc1cc(C(C)=O)on1:

Energy above the relaxed shape: 0.318 eV

C1: at (-2.399, -1.097, 1.939); force (1.811, 1.595, 2.227)
O2: at (-2.532, -1.541, 0.662); force (-0.284, -0.150, -1.818)
C3: at (-2.432, -0.490, -0.284); force (0.005, -0.363, -0.585)
C4: at (-1.030, 0.034, -0.411); force (-0.187, -0.942, 0.079)
C5: at (0.144, -0.717, -0.627); force (1.612, 1.491, 0.040)
C6: at (1.148, 0.255, -0.637); force (-2.466, -0.513, 0.272)
C7: at (2.591, 0.163, -0.773); force (0.174, 1.362, -0.281)
C8: at (3.375, 1.440, -0.788); force (-0.902, 1.360, 1.122)
O9: at (3.095, -0.909, -0.925); force (0.707, -1.571, -0.081)
O10: at (0.565, 1.485, -0.453); force (0.698, -0.946, -0.053)
N11: at (-0.777, 1.299, -0.291); force (-0.576, 1.147, 0.049)
H12: at (-1.333, -0.644, 2.126); force (-1.729, -0.629, -0.255)
H13: at (-3.140, -0.306, 2.222); force (0.409, -0.567, -0.269)
H14: at (-2.488, -1.947, 2.612); force (-0.136, 0.058, -0.053)
H15: at (-3.080, 0.345, -0.022); force (-0.176, 0.045, 0.044)
H16: at (-2.752, -0.912, -1.259); force (0.150, 0.233, 0.628)
H17: at (0.275, -1.768, -0.719); force (0.011, -0.408, -0.076)
H18: at (3.186, 2.025, 0.179); force (0.215, -0.751, -1.336)
H19: at (4.420, 1.226, -0.874); force (0.472, -0.139, -0.106)
H20: at (3.030, 2.083, -1.622); force (0.193, -0.314, 0.450)

C=C[C@H](N=C=O)B(O)O:

Energy above the relaxed shape: 5.115 eV

C1: at (-1.319, 0.763, -1.830); force (17.458, -8.812, 6.690)
C2: at (-1.010, 0.421, -0.503); force (-0.347, -0.444, 0.326)
C3: at (0.398, -0.280, 0.048); force (-2.336, 0.183, -4.695)
N4: at (0.170, -1.626, 0.676); force (9.987, 14.338, 2.847)
C5: at (-0.516, -2.415, 0.391); force (-11.730, -16.345, -2.347)
O6: at (-1.170, -3.450, 0.363); force (1.484, 3.191, -0.753)
B7: at (1.222, 0.724, 0.925); force (-1.552, 2.894, -9.001)
O8: at (1.631, 1.913, 0.275); force (-0.439, -0.898, 1.278)
O9: at (1.606, 0.386, 2.021); force (0.777, -6.738, 9.420)
H10: at (-2.074, 1.099, -1.955); force (-16.420, 7.491, -3.288)
H11: at (-0.619, 0.472, -2.603); force (-0.165, 0.364, -0.065)
H12: at (-1.786, 0.563, 0.353); force (1.297, 0.024, -1.731)
H13: at (0.805, -0.489, -1.044); force (0.113, 0.361, 2.432)
H14: at (2.131, 2.441, 0.913); force (-0.100, -0.047, -0.368)
H15: at (1.170, -0.664, 2.233); force (1.974, 4.436, -0.747)